Computed vibrations (isolated molecules, harmonic):

**N[C@@H]1CCC[C@@H]1C(F)F, C6H11F2N**

Vibrational wavenumbers, cm⁻¹: 42, 86, 156, 166, 253, 298, 324, 394, 436, 523, 570, 641, 724, 812, 844, 873, 914, 930, 963, 1022, 1034, 1052, 1089, 1098, 1135, 1162, 1197, 1219, 1234, 1273, 1300, 1314, 1330, 1346, 1352, 1388, 1399, 1408, 1450, 1491, 1495, 1517, 1666, 3028, 3048, 3062, 3066, 3077, 3092, 3110, 3113, 3130, 3499, 3580
Zero-point energy: 4.694 eV
Entropy at 298.15 K (vibrations below 60 cm^-1 counted as 60): 387.8 J/(mol K)
Rotational constants (GHz): 2.672, 1.230, 0.968

**N[C@@H]1CCC[C@H]1C(F)F, C6H11F2N**

Vibrational wavenumbers, cm⁻¹: 43, 87, 172, 206, 240, 264, 303, 431, 453, 541, 546, 597, 700, 801, 844, 875, 920, 933, 946, 1003, 1042, 1064, 1094, 1125, 1144, 1154, 1174, 1207, 1235, 1261, 1304, 1333, 1341, 1345, 1352, 1381, 1412, 1420, 1438, 1494, 1498, 1518, 1660, 3019, 3039, 3052, 3054, 3075, 3098, 3109, 3111, 3127, 3494, 3584
Zero-point energy: 4.690 eV
Entropy at 298.15 K (vibrations below 60 cm^-1 counted as 60): 387.0 J/(mol K)
Rotational constants (GHz): 2.292, 1.264, 1.014

**N[C@@H]1CCC[C@@H]1[C@@H](N[C@]12CCC[C@@H]1CCC2)S(N)(=O)=O, C14H27N3O2S**

Vibrational wavenumbers, cm⁻¹: 33, 47, 63, 80, 88, 107, 130, 151, 154, 161, 175, 197, 214, 231, 250, 258, 299, 308, 325, 338, 370, 394, 409, 425, 486, 492, 518, 549, 576, 587, 617, 633, 658, 689, 691, 701, 749, 755, 778, 804, 814, 846, 868, 871, 890, 897, 900, 910, 916, 941, 971, 973, 979, 1009, 1011, 1020, 1035, 1042, 1055, 1076, 1088, 1104, 1111, 1140, 1147, 1152, 1162, 1172, 1184, 1202, 1210, 1220, 1223, 1234, 1236, 1255, 1257, 1270, 1277, 1287, 1300, 1304, 1308, 1319, 1325, 1328, 1336, 1340, 1348, 1351, 1361, 1366, 1388, 1390, 1411, 1411, 1484, 1490, 1493, 1496, 1503, 1507, 1515, 1518, 1521, 1536, 1587, 1664, 2997, 3005, 3032, 3046, 3048, 3051, 3054, 3058, 3065, 3066, 3067, 3075, 3088, 3092, 3092, 3100, 3109, 3111, 3115, 3126, 3128, 3142, 3499, 3516, 3551, 3582, 3627
Zero-point energy: 11.393 eV
Entropy at 298.15 K (vibrations below 60 cm^-1 counted as 60): 598.6 J/(mol K)
Rotational constants (GHz): 0.443, 0.270, 0.215

**N[C@@H]1CCC[C@@H]1[C@H](N[C@]12CCC[C@@H]1CCC2)S(N)(=O)=O, C14H27N3O2S**

Vibrational wavenumbers, cm⁻¹: 42, 55, 59, 70, 92, 98, 121, 136, 143, 162, 176, 179, 214, 221, 230, 240, 275, 291, 309, 342, 392, 409, 410, 437, 479, 488, 530, 568, 578, 618, 628, 638, 675, 683, 695, 732, 761, 763, 781, 791, 822, 826, 864, 874, 891, 893, 904, 908, 913, 928, 973, 976, 982, 1007, 1015, 1020, 1028, 1044, 1058, 1077, 1084, 1088, 1103, 1111, 1147, 1158, 1165, 1168, 1178, 1200, 1214, 1222, 1230, 1247, 1250, 1252, 1262, 1267, 1278, 1286, 1293, 1305, 1307, 1316, 1324, 1328, 1329, 1343, 1345, 1349, 1360, 1366, 1382, 1407, 1410, 1432, 1484, 1486, 1492, 1500, 1504, 1505, 1518, 1521, 1525, 1568, 1587, 1652, 2997, 3044, 3047, 3048, 3051, 3053, 3057, 3062, 3062, 3064, 3064, 3068, 3091, 3092, 3094, 3098, 3101, 3111, 3112, 3118, 3124, 3130, 3480, 3488, 3529, 3571, 3643
Zero-point energy: 11.392 eV
Entropy at 298.15 K (vibrations below 60 cm^-1 counted as 60): 604.1 J/(mol K)
Rotational constants (GHz): 0.405, 0.296, 0.237

**N[C@@H]1CCC[C@H]1[C@@H](N[C@]12CCC[C@@H]1CCC2)S(N)(=O)=O, C14H27N3O2S**

Vibrational wavenumbers, cm⁻¹: 23, 41, 52, 69, 91, 97, 122, 144, 150, 165, 191, 193, 227, 239, 258, 268, 290, 323, 328, 352, 374, 400, 411, 426, 480, 494, 528, 547, 569, 578, 605, 625, 632, 650, 682, 698, 758, 766, 778, 822, 831, 857, 870, 888, 891, 897, 906, 910, 924, 946, 968, 977, 980, 1009, 1011, 1020, 1032, 1041, 1061, 1077, 1083, 1090, 1104, 1111, 1146, 1158, 1164, 1168, 1172, 1208, 1218, 1222, 1228, 1242, 1254, 1257, 1260, 1270, 1271, 1285, 1302, 1307, 1318, 1319, 1327, 1330, 1338, 1345, 1349, 1353, 1357, 1365, 1385, 1388, 1410, 1418, 1483, 1487, 1494, 1496, 1503, 1507, 1510, 1519, 1522, 1538, 1589, 1662, 3000, 3012, 3040, 3042, 3043, 3050, 3054, 3055, 3057, 3064, 3066, 3072, 3082, 3092, 3093, 3094, 3099, 3110, 3113, 3113, 3124, 3140, 3480, 3531, 3561, 3572, 3646
Zero-point energy: 11.393 eV
Entropy at 298.15 K (vibrations below 60 cm^-1 counted as 60): 599.4 J/(mol K)
Rotational constants (GHz): 0.402, 0.291, 0.232